Molecules relaxed and distorted, computed positions (Å). Atoms in the order of the SMILES, hydrogens last

**COOCc1ccc(F)cc1**

Relaxed:
C1: at (-1.096, 0.120, 2.450)
O2: at (-1.561, -0.971, 1.679)
O3: at (-0.407, -1.838, 1.500)
C4: at (-0.238, -1.957, 0.094)
C5: at (0.180, -0.670, -0.555)
C6: at (-0.742, 0.109, -1.247)
C7: at (-0.373, 1.329, -1.805)
C8: at (0.934, 1.750, -1.653)
F9: at (1.302, 2.926, -2.186)
C10: at (1.881, 1.003, -0.974)
C11: at (1.492, -0.213, -0.427)
H12: at (-0.698, -0.226, 3.403)
H13: at (-0.339, 0.688, 1.909)
H14: at (-1.978, 0.735, 2.620)
H15: at (-1.160, -2.337, -0.350)
H16: at (0.538, -2.718, 0.003)
H17: at (-1.762, -0.236, -1.343)
H18: at (-1.077, 1.946, -2.344)
H19: at (2.892, 1.372, -0.886)
H20: at (2.214, -0.810, 0.113)

4.273 eV higher:
C1: at (-1.145, 0.197, 2.425)
O2: at (-1.459, -0.881, 1.680)
O3: at (-0.432, -1.886, 1.629)
C4: at (-0.408, -1.894, -0.001)
C5: at (0.133, -0.689, -0.504)
C6: at (-0.895, 0.146, -1.343)
C7: at (-0.332, 1.262, -1.888)
C8: at (0.843, 1.703, -1.580)
F9: at (1.352, 2.953, -2.186)
C10: at (1.898, 1.017, -0.927)
C11: at (1.527, -0.151, -0.361)
H12: at (-0.674, -0.239, 3.442)
H13: at (-0.336, 0.701, 1.882)
H14: at (-2.050, 0.834, 2.557)
H15: at (-1.235, -2.353, -0.321)
H16: at (0.544, -2.786, -0.012)
H17: at (-1.826, -0.286, -1.314)
H18: at (-1.044, 1.989, -2.341)
H19: at (2.817, 1.389, -0.888)
H20: at (2.385, -0.911, 0.201)

**C#CCC([SiH3])=C=O**

Relaxed:
C1: at (1.977, -0.751, 1.772)
C2: at (1.134, 0.016, 1.380)
C3: at (0.117, 0.931, 0.863)
C4: at (-0.776, 0.268, -0.180)
Si5: at (-0.127, -0.468, -1.748)
C6: at (-2.070, 0.185, 0.020)
O7: at (-3.220, 0.105, 0.169)
H8: at (2.718, -1.425, 2.124)
H9: at (0.614, 1.794, 0.418)
H10: at (-0.484, 1.307, 1.691)
H11: at (0.645, 0.556, -2.481)
H12: at (0.755, -1.616, -1.476)
H13: at (-1.284, -0.902, -2.551)

0.081 eV higher:
C1: at (1.974, -0.769, 1.806)
C2: at (1.138, -0.002, 1.393)
C3: at (0.136, 0.920, 0.862)
C4: at (-0.777, 0.250, -0.184)
Si5: at (-0.146, -0.496, -1.766)
C6: at (-2.092, 0.181, -0.008)
O7: at (-3.227, 0.089, 0.190)
H8: at (2.746, -1.432, 2.131)
H9: at (0.605, 1.796, 0.408)
H10: at (-0.481, 1.329, 1.674)
H11: at (0.674, 0.589, -2.452)
H12: at (0.745, -1.661, -1.482)
H13: at (-1.286, -0.896, -2.547)

**Cc1ccc([C@H]2O[C@H]2C#N)cc1**

2.948 eV higher:
C1: at (-0.597, 2.358, -2.456)
C2: at (-0.476, 1.241, -1.569)
C3: at (0.654, 0.287, -1.413)
C4: at (0.635, -0.699, -0.524)
C5: at (-0.282, -0.771, 0.551)
C6: at (-0.284, -1.691, 1.606)
O7: at (0.536, -2.950, 1.321)
C8: at (0.948, -2.086, 2.393)
C9: at (2.133, -1.179, 2.246)
N10: at (3.242, -0.688, 1.895)
C11: at (-1.256, 0.318, 0.620)
C12: at (-1.361, 1.272, -0.286)
H13: at (0.387, 2.956, -2.379)
H14: at (-0.534, 1.980, -3.560)
H15: at (-1.505, 2.914, -2.320)
H16: at (1.074, 0.180, -2.304)
H17: at (1.334, -1.524, -0.493)
H18: at (-1.212, -1.740, 2.208)
H19: at (0.787, -2.382, 3.367)
H20: at (-2.015, 0.280, 1.381)
H21: at (-2.089, 2.076, -0.248)

Relaxed:
C1: at (-0.502, 2.338, -2.489)
C2: at (-0.458, 1.275, -1.430)
C3: at (0.505, 0.264, -1.479)
C4: at (0.571, -0.715, -0.499)
C5: at (-0.337, -0.703, 0.559)
C6: at (-0.290, -1.718, 1.637)
O7: at (0.470, -2.903, 1.412)
C8: at (0.931, -2.010, 2.418)
C9: at (2.167, -1.308, 2.141)
N10: at (3.161, -0.749, 1.951)
C11: at (-1.311, 0.289, 0.610)
C12: at (-1.365, 1.270, -0.373)
H13: at (0.364, 2.996, -2.412)
H14: at (-0.493, 1.898, -3.486)
H15: at (-1.398, 2.949, -2.395)
H16: at (1.212, 0.244, -2.299)
H17: at (1.316, -1.496, -0.557)
H18: at (-1.225, -1.889, 2.159)
H19: at (0.840, -2.369, 3.436)
H20: at (-2.029, 0.297, 1.419)
H21: at (-2.126, 2.038, -0.321)